## Tautomeric equilibria, computed (isolated molecules, 298.15 K, machine-learned potential, ±1.4 kJ/mol)

tautomer A,tautomer B,ΔH (A to B) (kJ/mol),ΔG (A to B) (kJ/mol)
CC(O)=NCCO,CC(=O)NCCO,-53.9,-53.2
C=C(O)NCCO,CC(=O)NCCO,-107.4,-109.1